## Conformers of OCC[C@@H]1[C@H](CSc2n[nH]cc2Cl)CC[C@@H]1/C=N/O (calculated, isolated molecules, atoms numbered as in the SMILES, hydrogens last, from a machine-learned potential, ±0.4 kJ/mol)

| conformer | shape | ΔE (kJ/mol) |
| --- | --- | --- |
| 1 | H20-O1-C2-C3 58°; O1-C2-C3-C4 -180°; C2-C3-C4-C5 -60°; C4-C5-C6-S7 170°; C5-C6-S7-C8 -70° | 0.0 |
| 2 | H20-O1-C2-C3 39°; O1-C2-C3-C4 -94°; C2-C3-C4-C5 -172°; C4-C5-C6-S7 -178°; C5-C6-S7-C8 -58°; hydrogen bond O1-H···N18 2.00 Å | 0.7 |
| 3 | H20-O1-C2-C3 -95°; O1-C2-C3-C4 148°; C2-C3-C4-C5 -96°; C4-C5-C6-S7 76°; C5-C6-S7-C8 -150°; hydrogen bond O1-H···N9 2.09 Å | 0.8 |
| 4 | H20-O1-C2-C3 179°; O1-C2-C3-C4 177°; C2-C3-C4-C5 -99°; C4-C5-C6-S7 68°; C5-C6-S7-C8 76° | 1.3 |
| 5 | H20-O1-C2-C3 177°; O1-C2-C3-C4 50°; C2-C3-C4-C5 -179°; C4-C5-C6-S7 175°; C5-C6-S7-C8 -61° | 3.0 |